One bond to hydrogen stretched or pressed, calculated positions (Å) and forces (eV/Å, ±0.009). Atoms in the order of the SMILES, hydrogens last

molecule   bond    relaxed length (Å)  length (Å)  force on H, away from its neighbour (eV/Å)  energy above the relaxed shape (eV)
COC1CCCC1  C6–H17  1.088               1.305       -3.919                                      0.524

## COC1CCCC1

19
positions, forces
C 0.526 -0.314 2.655 -0.004 0.039 0.006
O 0.272 -1.038 1.474 0.007 -0.005 -0.026
C -0.257 -0.232 0.445 -0.031 -0.019 -0.033
C -0.670 -1.114 -0.729 0.016 0.037 0.018
C -0.609 -0.202 -1.973 0.106 0.046 -0.123
C 0.021 1.122 -1.488 2.117 1.280 -2.238
C 0.721 0.760 -0.180 0.128 0.108 -0.114
H -0.386 0.170 3.022 0.018 -0.002 -0.006
H 0.876 -1.023 3.398 0.001 -0.009 0.007
H 1.292 0.452 2.505 -0.013 -0.017 0.008
H -1.126 0.319 0.832 -0.009 0.003 0.009
H -1.647 -1.567 -0.576 -0.004 0.001 0.000
H 0.060 -1.921 -0.797 -0.002 0.002 -0.004
H -1.595 -0.033 -2.402 -0.001 0.015 -0.009
H 0.001 -0.659 -2.750 -0.017 -0.005 0.016
H -0.763 1.855 -1.287 0.146 0.080 -0.153
H 0.828 1.651 -2.367 -2.450 -1.539 2.644
H 1.659 0.234 -0.374 -0.003 -0.001 0.017
H 0.932 1.627 0.444 -0.003 -0.014 -0.021